Calculated reaction enthalpies from bond strengths (gas phase, 298.15 K, bond dissociation enthalpies in kJ/mol, ±3 kJ/mol)

O=C(CCO)OCC1CC1 + methane, C -> ethanol, CCO + CC(=O)OCC1CC1: ΔH 19 kJ/mol
  broken: C-C in O=C(CCO)OCC1CC1 357, C-H in methane, C 438
  formed: C-C in ethanol, CCO 364, C-H in CC(=O)OCC1CC1 412

O=C(CCc1ccccc1)NCc1ccccc1 + water, O -> benzyl alcohol, OCc1ccccc1 + NC(=O)CCc1ccccc1: ΔH 46 kJ/mol
  broken: C-N in O=C(CCc1ccccc1)NCc1ccccc1 360, O-H in water, O 496
  formed: C-O in benzyl alcohol, OCc1ccccc1 340, N-H in NC(=O)CCc1ccccc1 470